Calculated bonds broken and formed (gas phase, 298.15 K, bond dissociation enthalpies in kcal/mol, from a machine-learned potential, ±0.5 kcal/mol):

NCCC(F)C1CC1 + CCl -> CC1CC1 + NCCC(F)Cl
Broken: C-C in NCCC(F)C1CC1 101.2, C-Cl in CCl 83.6
Formed: C-C in CC1CC1 98.5, C-Cl in NCCC(F)Cl 86.5
ΔH = 184.8 - 185.0 = -0.2 kcal/mol

CCOC(=O)C(O)OC + O -> COC(O)C(=O)OCCO + [H][H]
Broken: C-H in CCOC(=O)C(O)OC 103.1, O-H in O 118.6
Formed: C-O in COC(O)C(=O)OCCO 95.7, H-H in [H][H] 104.1
ΔH = 221.7 - 199.8 = 21.9 kcal/mol

C#CCC=CCC(N)=O + ClCl -> C#CCC=CC(Cl)C(N)=O + Cl
Broken: C-H in C#CCC=CCC(N)=O 84.1, Cl-Cl in ClCl 57.8
Formed: C-Cl in C#CCC=CC(Cl)C(N)=O 66.6, H-Cl in Cl 103.0
ΔH = 141.9 - 169.6 = -27.7 kcal/mol